Proton affinities (calculated, isolated molecules, 298.15 K, ±2 kJ/mol)

O=C(O)c1cncc2c(C=NO)cncc12:

ion formed,atom,proton affinity (kJ/mol)
O=C(O)c1cncc2c(C=NO)c[nH+]cc12,N,927.6
O=C(O)c1c[nH+]cc2c(C=NO)cncc12,N,918.5
O=C(O)c1cncc2c(C=[NH+]O)cncc12,N,834.6
ON=Cc1cncc2c(C(O)=[OH+])cncc12,O,801.5
O=C(O)c1cncc2c(C=N[OH2+])cncc12,O,740.2

O=C(O)c1cncnc1Br:

ion formed,atom,proton affinity (kJ/mol)
O=C(O)c1c[nH+]cnc1Br,N,866.7
O=C(O)c1cnc[nH+]c1Br,N,861.7
OC(=[OH+])c1cncnc1Br,O,805.3

O=C(O)c1cncnn1:

ion formed,atom,proton affinity (kJ/mol)
O=C(O)c1cncn[nH+]1,N,845.0
O=C(O)c1cnc[nH+]n1,N,842.5
O=C(O)c1c[nH+]cnn1,N,805.0
OC(=[OH+])c1cncnn1,O,785.8
O=C([OH2+])c1cncnn1,O,709.8

O=C(O)c1cnn[nH]1:

ion formed,atom,proton affinity (kJ/mol)
O=C(O)c1c[nH+]n[nH]1,N,874.0
O=C(O)c1cn[nH+][nH]1,N,821.0
OC(=[OH+])c1cnn[nH]1,O,756.2

O=C(O)c1cnncc1CCOC(F)(F)F:

ion formed,atom,proton affinity (kJ/mol)
O=C(O)c1c[nH+]ncc1CCOC(F)(F)F,N,911.3
O=C(O)c1cn[nH+]cc1CCOC(F)(F)F,N,909.6
OC(=[OH+])c1cnncc1CCOC(F)(F)F,O,805.8
O=C([OH2+])c1cnncc1CCOC(F)(F)F,O,724.1

O=C(O)c1cnncn1:

ion formed,atom,proton affinity (kJ/mol)
O=C(O)c1cn[nH+]cn1,N,847.3
O=C(O)c1c[nH+]ncn1,N,841.1
O=C(O)c1cnnc[nH+]1,N,821.5
OC(=[OH+])c1cnncn1,O,775.5
O=C([OH2+])c1cnncn1,O,695.8